# Enthalpies of homolysis, computed (isolated molecules, 298.15 K, some bonds left out, from a machine-learned potential, ±2 kJ/mol)

## O=C1C=CCC(C(F)(F)F)C1

bond: radicals formed, enthalpy of homolysis (kJ/mol)
- C-C: O=C1C=CC[CH]C1 + F[C](F)F, 414
- C-F: O=C1C=CCC([C](F)F)C1 + [F], 534
- C-H: O=C1[C]=CCC(C(F)(F)F)C1 + [H], 475
- C-H: O=C1C=[C]CC(C(F)(F)F)C1 + [H], 456
- C-H: O=C1C=C[CH]C(C(F)(F)F)C1 + [H], 352
- C-H: O=C1C=CC[C](C(F)(F)F)C1 + [H], 415
- C-H: O=C1[CH]C(C(F)(F)F)CC=C1 + [H], 395

## C(#CC1CCNC1)c1ccccn1

- C-C: [C]#CC1CCNC1 + [c]1ccccn1, 558
- C-H: C(#Cc1ccccn1)[C]1CCNC1 + [H], 349
- C-H: C(#CC1[CH]CNC1)c1ccccn1 + [H], 412
- C-H: C(#CC1C[CH]NC1)c1ccccn1 + [H], 382
- N-H: C(#CC1CC[N]C1)c1ccccn1 + [H], 386
- C-H: C(#CC1[CH]NCC1)c1ccccn1 + [H], 386
- C-H: C(#CC1CCNC1)c1[c]cccn1 + [H], 476
- C-H: C(#CC1CCNC1)c1c[c]ccn1 + [H], 469
- C-H: C(#CC1CCNC1)c1cc[c]cn1 + [H], 475
- C-H: C(#CC1CCNC1)c1ccc[c]n1 + [H], 448